Distorted molecules, calculated positions (Å), displacements from the relaxed shape (Å), forces (eV/Å, ±0.009) and work on the way back, half of force times distance (eV). Atoms in the order of the SMILES, hydrogens last

C=CC(=O)/C=C\[C@H](O)C(=C)C

atom	x (Å)	y (Å)	z (Å)	dx (Å)	dy (Å)	dz (Å)	Fx (eV/Å)	Fy (eV/Å)	Fz (eV/Å)	work (eV)
C1	-3.76	1.28	-1.16	-0.01	0.11	-0.19	-3.03	-6.16	9.90	1.26
C2	-3.49	0.53	0.25	-0.07	-0.03	0.08	1.03	2.36	-5.34	0.29
C3	-1.99	0.35	0.79	0.04	-0.08	0.11	-8.64	5.27	-8.01	0.82
O4	-1.85	-0.24	1.72	-0.03	0.08	0.09	2.53	-7.08	10.28	-0.14
C5	-1.11	1.09	0.09	-0.16	-0.12	0.04	10.71	5.29	-4.38	1.26
C6	0.35	0.73	-0.04	0.02	-0.09	-0.07	-6.03	-1.02	2.78	0.11
C7	0.83	-0.64	0.67	-0.04	-0.18	0.04	6.28	8.18	2.00	0.82
O8	1.09	-0.25	2.20	0.11	0.08	0.17	-4.70	-1.59	-3.03	0.58
C9	2.19	-0.87	0.02	-0.01	-0.06	0.00	-3.67	0.32	8.01	-0.01
C10	3.24	-0.85	0.73	-0.07	0.00	-0.02	-22.83	2.77	9.66	-0.70
C11	2.08	-1.02	-1.26	-0.08	0.09	0.18	2.33	-6.18	-13.11	1.55
H12	-2.98	1.70	-1.58	0.02	0.06	0.02	3.17	2.19	-2.51	-0.07
H13	-4.83	1.22	-1.22	-0.06	0.01	0.08	0.03	0.72	-1.34	0.05
H14	-4.28	-0.03	0.79	-0.12	-0.10	0.00	0.39	0.57	-0.48	0.05
H15	-1.12	2.28	-0.32	0.10	0.13	0.09	-1.18	-3.65	1.15	0.24
H16	0.95	1.40	-0.58	-0.11	-0.08	-0.16	0.95	0.57	-0.38	0.04
H17	0.08	-1.17	0.39	-0.08	0.10	-0.01	-4.44	-4.74	-0.52	0.06
H18	0.06	-0.27	2.41	-0.01	0.02	0.06	2.92	0.26	0.11	0.01
H19	3.43	-0.70	1.71	0.14	-0.05	-0.10	-1.51	0.55	3.71	0.30
H20	3.96	-0.93	0.49	-0.30	0.18	0.20	28.09	-3.35	-11.65	5.68
H21	1.62	-2.10	-1.70	0.11	-0.13	-0.05	0.28	2.67	1.59	0.20
H22	3.15	-1.32	-1.89	-0.01	0.02	-0.07	-2.33	1.55	1.90	0.04
H23	1.60	-0.26	-1.84	-0.16	0.01	0.18	-0.37	0.52	-0.33	0.00

Sum of the work: 12.45 eV. Energy above the relaxed shape: 11.88 eV

CO[C@H](CC=O)CS(C)(=O)=O

atom	x (Å)	y (Å)	z (Å)	dx (Å)	dy (Å)	dz (Å)	Fx (eV/Å)	Fy (eV/Å)	Fz (eV/Å)	work (eV)
C1	-0.20	2.34	-0.30	0.01	-0.03	-0.02	1.98	0.20	4.24	0.04
O2	-0.33	1.08	0.48	0.01	-0.08	0.04	0.66	2.42	-2.70	0.15
C3	-0.43	0.06	-0.49	0.07	0.03	-0.08	-4.78	-2.67	6.51	0.47
C4	-2.04	-0.21	-0.71	-0.06	0.02	-0.07	4.74	-3.88	1.67	0.24
C5	-2.27	-1.30	-1.72	0.02	-0.04	-0.03	-3.07	3.00	1.72	0.12
O6	-1.43	-1.78	-2.37	0.03	0.09	-0.05	2.45	-1.98	-1.95	0.00
C7	0.23	-1.13	0.24	0.04	0.01	0.00	-2.28	-2.46	-1.94	0.06
S8	1.93	-0.94	0.41	-0.02	-0.04	-0.03	0.78	4.84	-2.26	0.07
C9	2.11	0.02	1.91	-0.02	0.03	-0.04	0.56	-4.38	-0.33	0.06
O10	2.49	-2.21	0.58	-0.04	-0.01	-0.05	1.23	-2.22	0.52	0.03
O11	2.38	-0.04	-0.68	-0.02	0.02	-0.05	-0.69	-1.79	1.74	0.05
H12	-1.01	2.52	-0.86	0.08	-0.04	0.05	-3.35	0.33	-1.85	0.19
H13	-0.17	3.19	0.49	-0.05	0.02	0.04	0.46	-1.34	-1.41	0.05
H14	0.62	2.31	-1.00	-0.06	-0.03	-0.08	0.66	-0.06	0.53	0.04
H15	-0.04	0.13	-1.38	-0.04	-0.09	-0.01	2.54	1.35	-4.35	0.09
H16	-2.49	0.64	-0.91	-0.01	-0.06	0.03	-2.04	3.77	-1.39	0.12
H17	-2.46	-0.53	0.24	0.00	0.00	-0.05	-0.04	-0.18	0.29	0.01
H18	-3.36	-1.44	-1.87	0.00	0.00	0.00	-0.06	-0.76	-0.28	0.00
H19	-0.20	-1.39	1.22	0.03	-0.03	-0.01	0.03	0.48	-0.42	0.00
H20	0.06	-2.09	-0.43	-0.05	-0.06	-0.05	0.68	1.72	1.24	0.10
H21	1.78	-0.66	2.68	0.01	-0.04	-0.09	-0.29	-0.03	0.64	0.03
H22	1.62	0.88	1.88	0.05	-0.04	0.00	-2.34	3.41	-0.31	0.13
H23	3.12	0.18	2.03	-0.08	0.01	-0.02	2.17	0.23	0.11	0.09

Sum of the work: 2.13 eV. Energy above the relaxed shape: 2.00 eV

CC(=O)NCOC(=O)OCC=O

atom	x (Å)	y (Å)	z (Å)	dx (Å)	dy (Å)	dz (Å)	Fx (eV/Å)	Fy (eV/Å)	Fz (eV/Å)	work (eV)
C1	-2.63	1.75	1.94	0.12	0.13	-0.01	-4.20	-4.40	-0.52	0.54
C2	-1.24	1.81	1.57	0.05	-0.08	-0.14	2.88	8.39	0.68	0.31
O3	-0.77	3.10	1.45	0.06	0.09	-0.18	-1.62	-6.81	0.02	0.36
N4	-0.38	0.73	1.59	0.13	-0.04	0.00	-8.82	4.03	1.29	0.65
C5	0.79	0.86	1.21	-0.07	0.00	-0.01	13.96	1.70	-0.08	0.49
O6	1.17	0.86	-0.27	0.10	0.06	-0.06	-2.19	0.61	1.42	0.13
C7	0.74	-0.27	-0.75	-0.05	0.12	-0.02	1.33	-5.65	2.48	0.40
O8	0.47	-1.37	-0.22	0.12	-0.03	-0.08	-1.75	2.00	2.78	0.25
O9	1.03	-0.45	-1.94	-0.02	-0.11	0.10	1.43	2.86	-8.17	0.58
C10	0.82	-1.58	-2.76	-0.10	0.00	-0.07	3.40	-0.92	0.71	0.19
C11	2.05	-2.65	-2.45	-0.01	-0.13	-0.09	-0.47	17.38	10.28	1.59
O12	2.92	-2.54	-1.59	-0.03	-0.30	0.02	-1.20	1.01	-0.82	0.14
H13	-2.83	0.92	2.68	0.06	0.12	0.01	0.75	0.50	-0.25	-0.05
H14	-3.21	2.56	2.40	0.01	0.04	0.08	1.11	0.22	-0.97	0.03
H15	-3.31	1.18	1.08	-0.09	-0.15	0.06	1.67	1.89	1.57	0.17
H16	-0.82	-0.08	1.69	0.12	0.05	0.13	-1.60	-4.27	0.27	0.19
H17	1.37	1.83	1.73	0.13	0.00	0.22	-1.84	-2.05	-2.14	0.36
H18	1.48	0.03	1.56	0.06	-0.02	-0.12	-1.17	0.65	-0.26	0.03
H19	-0.06	-2.10	-2.52	-0.04	-0.03	-0.08	-1.38	-0.60	0.45	-0.02
H20	0.85	-1.35	-3.86	-0.08	0.02	-0.10	0.06	0.36	1.39	0.07
H21	2.07	-3.39	-2.84	0.06	0.10	0.04	-0.35	-16.91	-10.13	1.06

Sum of the work: 7.45 eV. Energy above the relaxed shape: 6.88 eV

C[Si](C)(C)CC(=O)/C=C\CCO

atom	x (Å)	y (Å)	z (Å)	dx (Å)	dy (Å)	dz (Å)	Fx (eV/Å)	Fy (eV/Å)	Fz (eV/Å)	work (eV)
C1	2.63	0.41	1.20	-0.05	0.00	0.03	-0.48	3.25	-4.48	0.06
Si2	2.08	-0.70	-0.28	-0.02	0.00	-0.07	0.13	-0.29	2.43	0.09
C3	1.74	0.27	-1.74	-0.03	-0.03	0.01	2.19	2.39	-0.59	0.07
C4	3.29	-2.09	-0.64	-0.06	-0.05	-0.08	4.16	5.16	5.86	0.49
C5	0.42	-1.55	0.29	-0.07	0.00	-0.06	3.47	-1.14	2.87	0.21
C6	-0.59	-0.55	0.46	0.02	0.01	-0.03	-1.94	-0.78	-1.04	0.01
O7	-0.70	0.08	1.49	0.04	-0.03	-0.02	-0.01	1.57	1.76	0.04
C8	-1.53	-0.41	-0.63	-0.04	-0.02	0.06	0.40	0.32	-3.49	0.12
C9	-2.75	0.15	-0.66	-0.02	0.04	0.01	0.25	-1.70	0.64	0.03
C10	-3.53	0.55	0.53	-0.05	-0.07	0.01	1.50	2.74	0.15	0.13
C11	-3.29	2.14	0.70	0.07	0.01	0.02	-7.73	-1.25	-3.29	0.31
O12	-2.10	2.59	0.78	-0.08	0.04	-0.05	7.61	-1.94	2.24	0.40
H13	1.83	1.16	1.44	-0.06	0.04	-0.01	0.55	-0.93	0.00	0.04
H14	3.54	1.05	0.95	-0.02	0.07	0.08	-1.01	-0.85	0.01	0.02
H15	2.90	-0.14	1.98	-0.03	0.03	-0.08	0.78	-2.28	3.53	0.19
H16	0.99	1.02	-1.60	-0.04	-0.06	-0.03	-0.12	0.52	0.21	0.02
H17	1.41	-0.31	-2.53	0.00	0.02	0.04	-0.72	-1.45	-1.74	0.05
H18	2.72	0.76	-2.14	0.03	-0.03	-0.05	-1.61	-0.62	0.77	0.03
H19	4.36	-1.57	-0.82	0.06	0.04	0.04	-2.36	-1.14	0.07	0.09
H20	3.06	-2.64	-1.39	0.05	0.05	-0.02	-1.47	-3.92	-5.12	0.08
H21	3.48	-2.67	0.29	-0.04	-0.01	-0.03	-0.35	0.12	-0.67	-0.02
H22	0.66	-1.97	1.37	-0.04	0.02	0.04	-0.30	0.78	-2.19	0.03
H23	0.33	-2.36	-0.38	0.09	-0.02	-0.02	-0.87	-0.53	-0.67	0.03
H24	-1.13	-0.76	-1.66	-0.04	-0.01	-0.03	-0.64	0.51	1.76	0.02
H25	-3.29	0.11	-1.59	-0.03	-0.05	0.03	0.02	0.26	-0.32	0.01
H26	-4.57	0.36	0.41	-0.03	-0.02	0.01	-0.94	0.01	-0.12	-0.01
H27	-3.17	0.13	1.44	-0.04	-0.01	0.01	0.29	-0.63	0.46	0.00
H28	-3.76	2.64	-0.26	-0.01	0.00	-0.06	0.40	-0.90	1.42	0.04
H29	-3.96	2.47	1.48	0.00	0.03	-0.06	-0.20	0.00	0.66	0.02
H30	-1.55	1.77	1.20	-0.02	-0.06	-0.05	-1.00	2.74	-1.14	0.04

Sum of the work: 2.63 eV. Energy above the relaxed shape: 2.62 eV

N#Cc1cc(C(N)=O)on1

atom	x (Å)	y (Å)	z (Å)	dx (Å)	dy (Å)	dz (Å)	Fx (eV/Å)	Fy (eV/Å)	Fz (eV/Å)	work (eV)
N1	-2.82	1.14	3.16	0.02	0.00	-0.01	-1.31	0.31	1.44	0.02
C2	-2.07	1.02	2.31	-0.01	0.03	-0.02	2.17	-0.94	-2.47	0.00
C3	-1.09	0.73	1.24	0.02	-0.01	-0.05	-2.01	0.98	2.44	0.09
C4	-0.76	-0.49	0.65	0.01	0.02	-0.05	-1.72	-2.59	1.67	0.08
C5	0.18	-0.16	-0.21	0.01	0.00	0.00	0.71	-0.14	-1.26	0.00
C6	0.92	-1.01	-1.16	-0.02	-0.02	0.01	1.06	3.04	-0.29	0.04
N7	1.80	-0.31	-1.93	-0.01	0.00	0.01	0.69	1.05	-0.48	0.01
O8	0.75	-2.17	-1.23	-0.01	0.02	-0.01	-0.61	-3.13	-0.02	0.03
O9	0.40	1.15	-0.20	0.01	-0.02	-0.03	0.17	1.15	0.44	0.02
N10	-0.43	1.74	0.79	-0.01	0.00	0.01	0.96	0.14	-1.31	0.01
H11	-1.16	-1.50	0.93	0.00	-0.02	0.02	0.53	1.21	-0.56	0.02
H12	2.38	-0.84	-2.59	0.01	-0.02	0.01	-0.48	0.49	0.52	0.00
H13	1.91	0.72	-1.84	-0.02	0.04	0.01	-0.15	-1.57	-0.13	0.03

Sum of the work: 0.34 eV. Energy above the relaxed shape: 0.32 eV